Computed enthalpies of isomers (isolated molecules, 298.15 K)

C9H7F3O (±0.2 kcal/mol):

| isomer | relative enthalpy (kcal/mol) |
| --- | --- |
| FC(F)(F)O/C=C\c1ccccc1 | 0.0 |
| FC(F)(F)O/C=C/c1ccccc1 | 0.2 |

C7H10O (±0.4 kcal/mol):

| isomer | relative enthalpy (kcal/mol) |
| --- | --- |
| C[C@@H]1CC=CC(=O)C1 | 0.0 |
| C#CC1CCOCC1 | 42.1 |
| C#C[C@@H]1CO[C@@H](C)C1 | 42.2 |
| C#C[C@@H]1CCCCO1 | 43.2 |
| C#C[C@@H]1C[C@@H](C)CO1 | 45.5 |
| O=C1C[C@@H]1C1CCC1 | 53.0 |

C11H11N5OS (±0.8 kcal/mol):

| isomer | relative enthalpy (kcal/mol) |
| --- | --- |
| O=C(Nc1ccc2nncnc2n1)[C@@H]1CCSC1 | 0.0 |
| CC(=O)Nc1nccc(SCc2ccnnc2)n1 | 2.8 |
| O[C@@H](c1cncnn1)[C@H]1CCSc2nccnc21 | 23.5 |
| CSc1cc(CCc2nnco2)cc2nn[nH]c12 | 25.6 |
| C#Cc1[nH]c(Sc2ncncc2NC)nc1OC | 47.6 |

C5H6F3NO3 (±0.2 kcal/mol):

| isomer | relative enthalpy (kcal/mol) |
| --- | --- |
| O=[N+]([O-])[C@@H]1C[C@@H](C(F)(F)F)CO1 | 0.0 |
| O=[N+]([O-])[C@@H]1C[C@H](C(F)(F)F)CO1 | 1.2 |

C7H8O4 (±0.5 kcal/mol):

| isomer | relative enthalpy (kcal/mol) |
| --- | --- |
| O=C(O)C[C@@H](O)c1ccco1 | 0.0 |
| O=CC(O)(O)Cc1ccco1 | 16.3 |

C6H12O2S (±0.19 kcal/mol):

| isomer | relative enthalpy (kcal/mol) |
| --- | --- |
| CS[C@@H](O)/C=C\CCO | 0.0 |
| CS[C@@H](O)/C=C/CCO | 0.1 |